Deprotonation enthalpies, calculated (isolated molecules, 298.15 K, from a machine-learned potential, ±2 kJ/mol)

C=CCCC(C)[N+](=O)[O-]

ion formed,atom,deprotonation enthalpy (kJ/mol)
C=CCC[C-](C)[N+](=O)[O-],C,1484.9

C=CN1CCOC(OC(C)=O)C1

ion formed,atom,deprotonation enthalpy (kJ/mol)
C=CN1CCOC(OC([CH2-])=O)C1,C,1529.2